# Geometry and vibrations, computed (gas phase, Å, at the energy minimum)

## C#CC/C=N\C(=O)CC1CC1, C9H11NO

Harmonic vibrations (cm^-1): 35, 44, 79, 85, 122, 161, 178, 273, 321, 348, 372, 430, 487, 519, 650, 662, 673, 708, 787, 802, 829, 853, 864, 916, 966, 970, 996, 1017, 1052, 1071, 1082, 1100, 1147, 1205, 1217, 1236, 1242, 1273, 1312, 1318, 1416, 1423, 1464, 1472, 1478, 1519, 1728, 1763, 2178, 3049, 3058, 3110, 3119, 3124, 3139, 3148, 3165, 3228, 3242, 3462
Zero-point energy: 470.7 kJ/mol
Entropy at 298.15 K (vibrations below 60 cm^-1 counted as 60): 446.1 J/(mol K)
Rotational constants (GHz): 1.261, 0.998, 0.651

22
C9H11NO
C 0.250 0.760 -3.284
C 0.622 -0.076 -2.501
C 1.030 -1.101 -1.541
C -0.144 -1.977 -1.171
N -0.587 -2.196 -0.005
C 0.025 -1.632 1.130
O 1.063 -2.061 1.578
C -0.761 -0.502 1.747
C -0.713 0.720 0.858
C -0.720 2.081 1.487
C 0.537 1.555 0.847
H -0.061 1.499 -3.980
H 1.462 -0.641 -0.654
H 1.799 -1.732 -1.992
H -0.654 -2.458 -2.002
H -0.309 -0.282 2.714
H -1.793 -0.820 1.900
H -1.232 0.627 -0.087
H -1.253 2.871 0.980
H -0.751 2.128 2.565
H 1.339 1.248 1.503
H 0.848 1.989 -0.091

## C#CC/C=N/C(=O)CCCO, C8H11NO2

Harmonic vibrations (cm^-1): 22, 39, 70, 88, 129, 141, 173, 221, 281, 304, 316, 340, 407, 464, 501, 554, 622, 647, 650, 665, 803, 850, 904, 910, 954, 977, 1015, 1033, 1084, 1097, 1114, 1153, 1205, 1231, 1240, 1297, 1313, 1368, 1387, 1398, 1414, 1436, 1466, 1468, 1485, 1522, 1724, 1761, 2183, 3027, 3041, 3048, 3053, 3084, 3085, 3096, 3107, 3113, 3465, 3808
Zero-point energy: 468.7 kJ/mol
Entropy at 298.15 K (vibrations below 60 cm^-1 counted as 60): 460.8 J/(mol K)
Rotational constants (GHz): 2.281, 0.495, 0.466

22
C8H11NO2
C 0.590 1.329 4.703
C 0.044 0.585 3.929
C -0.600 -0.295 2.957
C -0.283 0.120 1.549
N -1.202 0.226 0.683
C -0.849 0.637 -0.614
O -0.466 1.760 -0.853
C -1.106 -0.403 -1.680
C -0.129 -0.279 -2.839
C 1.259 -0.771 -2.463
O 1.743 -0.183 -1.262
H 1.064 1.983 5.392
H -1.681 -0.296 3.087
H -0.242 -1.316 3.109
H 0.764 0.307 1.305
H -1.070 -1.395 -1.230
H -2.132 -0.246 -2.020
H -0.084 0.764 -3.155
H -0.484 -0.861 -3.691
H 1.956 -0.595 -3.286
H 1.236 -1.843 -2.267
H 1.671 0.772 -1.352

## C#CC/C=N\C(=O)CCCO, C8H11NO2

Harmonic vibrations (cm^-1): 32, 48, 85, 101, 137, 164, 190, 236, 277, 324, 328, 436, 469, 501, 521, 560, 650, 653, 662, 728, 789, 844, 866, 904, 960, 973, 997, 1032, 1069, 1076, 1114, 1158, 1235, 1243, 1248, 1292, 1330, 1363, 1387, 1410, 1431, 1439, 1478, 1486, 1492, 1513, 1737, 1743, 2178, 3013, 3039, 3042, 3060, 3087, 3099, 3102, 3122, 3124, 3463, 3771
Zero-point energy: 471.4 kJ/mol
Entropy at 298.15 K (vibrations below 60 cm^-1 counted as 60): 449.4 J/(mol K)
Rotational constants (GHz): 1.352, 0.866, 0.681

22
C8H11NO2
C -2.186 -2.749 -0.740
C -2.121 -1.556 -0.581
C -2.004 -0.107 -0.433
C -1.404 0.492 -1.681
N -0.360 1.206 -1.761
C 0.394 1.583 -0.648
O 0.048 2.487 0.085
C 1.700 0.841 -0.501
C 1.567 -0.413 0.374
C 1.376 -0.116 1.855
O 0.134 0.499 2.154
H -2.255 -3.801 -0.864
H -1.416 0.137 0.452
H -3.000 0.323 -0.298
H -1.927 0.273 -2.609
H 2.049 0.558 -1.493
H 2.422 1.527 -0.056
H 0.748 -1.043 0.019
H 2.482 -0.998 0.265
H 2.206 0.500 2.215
H 1.389 -1.049 2.414
H 0.161 1.406 1.831